Calculated acidities of C#CCC(O)CCC=C (gas phase, 298.15 K, from a machine-learned potential, ±0.5 kcal/mol)

ion formed,atom,deprotonation enthalpy (kcal/mol)
C#CCC([O-])CCC=C,O,366.2
[C-]#CCC(O)CCC=C,C,371.1